Proton affinities of CSN1CCC(S)CC1 (calculated, gas phase, 298.15 K, ±2 kJ/mol)

ion formed: atom; proton affinity (kJ/mol)
- CS[NH+]1CCC(S)CC1: N; 921.7
- C[SH+]N1CCC(S)CC1: S; 853.4
- CSN1CCC([SH2+])CC1: S; 805.4